Enthalpies of isomers, calculated (isolated molecules, 298.15 K, from a machine-learned potential, ±1 kJ/mol)

C7H10F3NO2:

{"isomer": "C=C[C@H](OC/C=C/N)OC(F)(F)F", "enthalpy_above_the_lowest_of_these_kj_per_mol": 0.0}
{"isomer": "C=C[C@H](OC/C=C\\N)OC(F)(F)F", "enthalpy_above_the_lowest_of_these_kj_per_mol": 1.9}

C5H7F2NO:

{"isomer": "CC(=O)N/C=C/C(F)F", "enthalpy_above_the_lowest_of_these_kj_per_mol": 0.0}
{"isomer": "CC(=O)N/C=C\\C(F)F", "enthalpy_above_the_lowest_of_these_kj_per_mol": 2.3}

C11H10FNO:

{"isomer": "N#Cc1ccc(/C=C/[C@H](O)CF)cc1", "enthalpy_above_the_lowest_of_these_kj_per_mol": 0.0}
{"isomer": "N#Cc1ccc(/C=C\\[C@H](O)CF)cc1", "enthalpy_above_the_lowest_of_these_kj_per_mol": 9.9}